Effects of one substituent (computed, isolated molecules, 298.15 K, from a machine-learned potential, ±3 kJ/mol):

Bond dissociation enthalpy

substituent    molecule                                   product                                            bond dissociation enthalpy (kJ/mol)
dimethylamino  CN(C)CNS(=O)(=O)c1cccc(C(C)(C)C)c1         CN(C)CNS(=O)(=O)c1[c]c(C(C)(C)C)ccc1 + [H]         470
methylthio     CSCNS(=O)(=O)c1cccc(C(C)(C)C)c1            CSCNS(=O)(=O)c1[c]c(C(C)(C)C)ccc1 + [H]            472
isopropyl      CC(C)CNS(=O)(=O)c1cccc(C(C)(C)C)c1         CC(C)CNS(=O)(=O)c1[c]c(C(C)(C)C)ccc1 + [H]         472
vinyl          C=CCNS(=O)(=O)c1cccc(C(C)(C)C)c1           C=CCNS(=O)(=O)c1[c]c(C(C)(C)C)ccc1 + [H]           472
mercapto       CC(C)(C)c1cccc(S(=O)(=O)NCS)c1             CC(C)(C)c1[c]c(S(=O)(=O)NCS)ccc1 + [H]             472
ethyl          CCCNS(=O)(=O)c1cccc(C(C)(C)C)c1            CCCNS(=O)(=O)c1[c]c(C(C)(C)C)ccc1 + [H]            472
aminomethyl    CC(C)(C)c1cccc(S(=O)(=O)NCCN)c1            CC(C)(C)c1[c]c(S(=O)(=O)NCCN)ccc1 + [H]            472
methyl         CCNS(=O)(=O)c1cccc(C(C)(C)C)c1             CCNS(=O)(=O)c1[c]c(C(C)(C)C)ccc1 + [H]             472
formyl         CC(C)(C)c1cccc(S(=O)(=O)NCC=O)c1           CC(C)(C)c1[c]c(S(=O)(=O)NCC=O)ccc1 + [H]           472
nitro          CC(C)(C)c1cccc(S(=O)(=O)NC[N+](=O)[O-])c1  CC(C)(C)c1[c]c(S(=O)(=O)NC[N+](=O)[O-])ccc1 + [H]  472
ethynyl        C#CCNS(=O)(=O)c1cccc(C(C)(C)C)c1           C#CCNS(=O)(=O)c1[c]c(C(C)(C)C)ccc1 + [H]           473
hydroxy        CC(C)(C)c1cccc(S(=O)(=O)NCO)c1             CC(C)(C)c1[c]c(S(=O)(=O)NCO)ccc1 + [H]             473

Hydrolysis of the C(=O)-O bond with O

substituent      molecule                       product                            reaction enthalpy (kJ/mol)
mercapto         CS(=O)(=O)COC(=O)C(N)S         CS(=O)(=O)CO + NC(S)C(=O)O         -4
hydroxy          CS(=O)(=O)COC(=O)C(N)O         CS(=O)(=O)CO + NC(O)C(=O)O         -4
amino            CS(=O)(=O)COC(=O)C(N)N         CS(=O)(=O)CO + NC(N)C(=O)O         -3
trifluoromethyl  CS(=O)(=O)COC(=O)C(N)C(F)(F)F  CS(=O)(=O)CO + NC(C(=O)O)C(F)(F)F  -3
H                CS(=O)(=O)COC(=O)CN            CS(=O)(=O)CO + NCC(=O)O            -3
tert-butyl       CC(C)(C)C(N)C(=O)OCS(C)(=O)=O  CC(C)(C)C(N)C(=O)O + CS(=O)(=O)CO  -1
chloro           CS(=O)(=O)COC(=O)C(N)Cl        CS(=O)(=O)CO + NC(Cl)C(=O)O        0
methyl           CC(N)C(=O)OCS(C)(=O)=O         CC(N)C(=O)O + CS(=O)(=O)CO         0
ethynyl          C#CC(N)C(=O)OCS(C)(=O)=O       C#CC(N)C(=O)O + CS(=O)(=O)CO       0
dimethylamino    CN(C)C(N)C(=O)OCS(C)(=O)=O     CN(C)C(N)C(=O)O + CS(=O)(=O)CO     2
phenyl           CS(=O)(=O)COC(=O)C(N)c1ccccc1  CS(=O)(=O)CO + NC(C(=O)O)c1ccccc1  3
hydroxymethyl    CS(=O)(=O)COC(=O)C(N)CO        CS(=O)(=O)CO + NC(CO)C(=O)O        3

Proton affinity

substituent      molecule                 product                       proton affinity (kJ/mol)
trifluoromethyl  COP(=O)(O)OCC(F)(F)F     COP(=O)([OH2+])OCC(F)(F)F     716
dihydroxyboryl   COP(=O)(O)OCB(O)O        COP(=O)([OH2+])OCB(O)O        719
isopropenyl      C=C(C)COP(=O)(O)OC       C=C(C)COP(=O)([OH2+])OC       738
trimethylsilyl   COP(=O)(O)OC[Si](C)(C)C  COP(=O)([OH2+])OC[Si](C)(C)C  745
hydroxy          COP(=O)(O)OCO            COP(=O)([OH2+])OCO            751
vinyl            C=CCOP(=O)(O)OC          C=CCOP(=O)([OH2+])OC          752
mercapto         COP(=O)(O)OCS            COP(=O)([OH2+])OCS            753
propynyl         CC#CCOP(=O)(O)OC         CC#CCOP(=O)([OH2+])OC         768
methylthio       COP(=O)(O)OCSC           COP(=O)([OH2+])OCSC           770
propargyl        C#CCCOP(=O)(O)OC         C#CCCOP(=O)([OH2+])OC         773
2-furyl          COP(=O)(O)OCc1ccco1      COP(=O)([OH2+])OCc1ccco1      779
4-aminophenyl    COP(=O)(O)OCc1ccc(N)cc1  COP(=O)([OH2+])OCc1ccc(N)cc1  792